**Computed enthalpies of isomers (isolated molecules, 298.15 K)**

**C15H13N3O5S (±4 kJ/mol)**

isomer: enthalpy above the lowest of these (kJ/mol)
CC(C)(C#N)c1ccc(NO)c2c(S)c([N+](=O)[O-])cc(C(=O)O)c12: 233
C#C/C(=N\O)[C@@H](C)Oc1nnc(CSc2ccccc2C(=O)O)o1: 175
CC(=O)OCc1ncc(/C=C/C(=N\O)C(=O)Oc2cccnc2)s1: 0

**C8H15NO2 (±0.9 kJ/mol)**

CN(C)[C@@H]1CCC(=O)[C@H](O)C1: 4
CN(C)[C@@H]1CCC(=O)[C@@H](O)C1: 0

**C12H13NO4 (±3 kJ/mol)**

C=C[C@@H](OC(=O)CCc1ccccc1)[N+](=O)[O-]: 356
COC(=O)C[C@@](O)(OC)c1ccc(C#N)cc1: 80
COC(=O)CC(=O)C(=O)Cc1ccc(N)cc1: 73
COC(=O)CNC(=O)c1cccc(C(C)=O)c1: 0

**C16H26O (±1.1 kJ/mol)**

C[C@@H]1CCC[C@@H]1C(=O)[C@@H]1CC[C@H]2CCCC[C@@H]21: 10
C[C@@H]1CCC[C@@H]1C(=O)[C@@H]1CC[C@H]2CCCC[C@H]21: 4
C[C@@H]1CCC[C@@H]1C(=O)[C@H]1CC[C@H]2CCCC[C@@H]21: 2
C[C@@H]1CCC[C@H]1C(=O)[C@H]1CC[C@@H]2CCCC[C@@H]21: 0

**C7H16NP (±0.8 kJ/mol)**

C[C@@H]1NCC[C@@H]1P(C)C: 7
C[C@@H]1NCC[C@H]1P(C)C: 0

**C10H9F2N5O3 (±4 kJ/mol)**

COc1nnc(C=O)nc1[C@@H](OC(F)F)c1ccn[nH]1: 22
O/N=C(/[C@@H](O)c1ccncn1)n1cnc(OC(F)F)c1: 0

**C9H18BrFN2 (±1 kJ/mol)**

C[C@@H]1[C@H](F)C[C@@H](Br)CCC[C@@H]1NN: 7
C[C@@H]1[C@@H](NN)CCC[C@@H](Br)C[C@@H]1F: 3
C[C@@H]1[C@@H](F)C[C@H](Br)CCC[C@H]1NN: 0
C[C@@H]1[C@@H](F)C[C@@H](Br)CCC[C@H]1NN: 0

**C10H11Cl2NO (±1 kJ/mol)**

CO/C(CCl)=N\Cc1ccc(Cl)cc1: 13
CO/C(CCl)=N/Cc1ccc(Cl)cc1: 0